**Conformers, calculated (isolated molecules, atoms numbered as in the SMILES, hydrogens last, machine-learned potential, ±0.1 kcal/mol)**

COC(=O)[C@H]1[C@H]2[C@H](Br)[C@H](OC)CCC[C@]2(OC)C[C@H]1C(=O)O:

conformer: shape, ΔE (kcal/mol)
- 1: C1-O2-C3-O4 3°; O2-C3-C5-C6 68°; C7-C9-O10-C11 160°; C14-C15-O16-C17 -73°; C18-C19-C20-O21 -16°, 0.00
- 2: C1-O2-C3-O4 -5°; O2-C3-C5-C6 161°; C7-C9-O10-C11 66°; C14-C15-O16-C17 -63°; C18-C19-C20-O21 27°, 2.22
- 3: C1-O2-C3-O4 -2°; O2-C3-C5-C6 -108°; C7-C9-O10-C11 153°; C14-C15-O16-C17 -58°; C18-C19-C20-O21 -18°, 2.24

COC(=O)[C@H]1[C@H]2[C@H](Br)[C@@H](OC)CCC[C@@]2(OC)C[C@@H]1C(=O)O:

- 1: C1-O2-C3-O4 3°; O2-C3-C5-C6 150°; C7-C9-O10-C11 -117°; C14-C15-O16-C17 56°; C18-C19-C20-O21 -130°, 0.00
- 2: C1-O2-C3-O4 0°; O2-C3-C5-C6 148°; C7-C9-O10-C11 -147°; C14-C15-O16-C17 54°; C18-C19-C20-O21 143°; hydrogen bond O22-H···O16 1.72 Å, 2.37
- 3: C1-O2-C3-O4 -3°; O2-C3-C5-C6 -27°; C7-C9-O10-C11 -142°; C14-C15-O16-C17 61°; C18-C19-C20-O21 47°, 3.04
- 4: C1-O2-C3-O4 -2°; O2-C3-C5-C6 51°; C7-C9-O10-C11 -101°; C14-C15-O16-C17 58°; C18-C19-C20-O21 -80°, 3.18
- 5: C1-O2-C3-O4 3°; O2-C3-C5-C6 87°; C7-C9-O10-C11 -150°; C14-C15-O16-C17 -61°; C18-C19-C20-O21 -127°, 4.38

COC(=O)[C@H]1[C@H](C(=O)c2cnc(C(C)=O)nc2)C[C@@H]1C(C)=O:

- 1: C1-O2-C3-O4 0°; O2-C3-C5-C6 164°; C5-C6-C7-O8 4°; C6-C7-C9-C10 -6°; N11-C12-C13-C14 -180°, 0.00
- 2: C1-O2-C3-O4 1°; O2-C3-C5-C6 -156°; C5-C6-C7-O8 -105°; C6-C7-C9-C10 5°; N11-C12-C13-C14 0°, 0.17
- 3: C1-O2-C3-O4 -1°; O2-C3-C5-C6 51°; C5-C6-C7-O8 -2°; C6-C7-C9-C10 -179°; N11-C12-C13-C14 -1°, 0.32
- 4: C1-O2-C3-O4 0°; O2-C3-C5-C6 76°; C5-C6-C7-O8 -114°; C6-C7-C9-C10 -173°; N11-C12-C13-C14 178°, 0.47
- 5: C1-O2-C3-O4 0°; O2-C3-C5-C6 -179°; C5-C6-C7-O8 12°; C6-C7-C9-C10 -8°; N11-C12-C13-C14 1°, 0.81

COC(=O)[C@H]1[C@H](C(F)(F)F)N[C@H]2CCCC[C@]2(OC)[C@@H]1C(N)=O:

- 1: C1-O2-C3-O4 5°; O2-C3-C5-C6 98°; C5-C6-C7-F8 68°; C16-C17-O18-C19 -50°; C17-C20-C21-N22 115°, 0.00
- 2: C1-O2-C3-O4 -1°; O2-C3-C5-C6 -50°; C5-C6-C7-F8 55°; C16-C17-O18-C19 -56°; C17-C20-C21-N22 -102°; hydrogen bond N22-H···O4 2.18 Å, 0.93
- 3: C1-O2-C3-O4 -1°; O2-C3-C5-C6 2°; C5-C6-C7-F8 60°; C16-C17-O18-C19 -53°; C17-C20-C21-N22 -93°; hydrogen bond N22-H···N11 2.14 Å, 2.29
- 4: C1-O2-C3-O4 -5°; O2-C3-C5-C6 -62°; C5-C6-C7-F8 -175°; C16-C17-O18-C19 -49°; C17-C20-C21-N22 111°, 2.51
- 5: C1-O2-C3-O4 0°; O2-C3-C5-C6 163°; C5-C6-C7-F8 -70°; C16-C17-O18-C19 -53°; C17-C20-C21-N22 159°, 3.47

COC(=O)[C@H]1[C@H](C(F)(F)F)N[C@@H]2CCCC[C@@]2(OC)[C@@H]1C(N)=O:

- 1: C1-O2-C3-O4 -5°; O2-C3-C5-C6 -54°; C5-C6-C7-F8 53°; C16-C17-O18-C19 46°; C17-C20-C21-N22 139°; C3 on C5 equatorial; C7 on C6 equatorial; C13 on C12 equatorial; C16 on C17 equatorial; O18 on C17 axial; C21 on C20 equatorial; N11 on C12 equatorial; O18 on C17 axial; C20 on C17 equatorial, 0.00
- 2: C1-O2-C3-O4 1°; O2-C3-C5-C6 -80°; C5-C6-C7-F8 72°; C16-C17-O18-C19 52°; C17-C20-C21-N22 81°; C3 on C5 equatorial; C7 on C6 equatorial; C13 on C12 equatorial; C16 on C17 equatorial; O18 on C17 axial; C21 on C20 equatorial; N11 on C12 equatorial; O18 on C17 axial; C20 on C17 equatorial, 2.31
- 3: C1-O2-C3-O4 2°; O2-C3-C5-C6 104°; C5-C6-C7-F8 60°; C16-C17-O18-C19 37°; C17-C20-C21-N22 87°, 3.73
- 4: C1-O2-C3-O4 -6°; O2-C3-C5-C6 138°; C5-C6-C7-F8 -179°; C16-C17-O18-C19 -75°; C17-C20-C21-N22 -44°; hydrogen bond N22-H···O18 1.96 Å, 4.37
- 5: C1-O2-C3-O4 4°; O2-C3-C5-C6 -50°; C5-C6-C7-F8 51°; C16-C17-O18-C19 -49°; C17-C20-C21-N22 -48°; hydrogen bond N22-H···O18 2.04 Å, 4.96

COC(=O)[C@H]1[C@H](C(N)=O)[C@]2(OC)CCCC[C@@H]2N[C@H]1C(F)(F)F:

- 1: C1-O2-C3-O4 -3°; O2-C3-C5-C6 -26°; C5-C6-C7-N8 176°; C6-C7-N8-H29 24°; C6-C10-O11-C12 73°; C3 on C5 equatorial; C7 on C6 equatorial; O11 on C10 equatorial; C13 on C10 axial; C16 on C17 equatorial; C20 on C19 axial; C6 on C10 equatorial; O11 on C10 axial; N18 on C17 axial; hydrogen bond N8-H···O11 2.03 Å, 0.00
- 2: C1-O2-C3-O4 0°; O2-C3-C5-C6 -22°; C5-C6-C7-N8 136°; C6-C7-N8-H29 -173°; C6-C10-O11-C12 -91°; C3 on C5 equatorial; C7 on C6 equatorial; O11 on C10 equatorial; C13 on C10 axial; C16 on C17 equatorial; C20 on C19 axial; C6 on C10 equatorial; O11 on C10 axial; N18 on C17 axial, 3.61
- 3: C1-O2-C3-O4 -3°; O2-C3-C5-C6 163°; C5-C6-C7-N8 126°; C6-C7-N8-H29 -168°; C6-C10-O11-C12 -84°; C3 on C5 equatorial; C7 on C6 equatorial; O11 on C10 equatorial; C13 on C10 axial; C16 on C17 equatorial; C20 on C19 axial; C6 on C10 equatorial; O11 on C10 axial; N18 on C17 axial, 3.67
- 4: C1-O2-C3-O4 0°; O2-C3-C5-C6 161°; C5-C6-C7-N8 164°; C6-C7-N8-H29 173°; C6-C10-O11-C12 151°; C3 on C5 equatorial; C7 on C6 equatorial; O11 on C10 equatorial; C13 on C10 axial; C16 on C17 equatorial; C20 on C19 axial; C6 on C10 equatorial; O11 on C10 axial; N18 on C17 axial; hydrogen bond N8-H···O11 2.09 Å, 5.01
- 5: C1-O2-C3-O4 -3°; O2-C3-C5-C6 160°; C5-C6-C7-N8 -34°; C6-C7-N8-H29 -23°; C6-C10-O11-C12 52°; C3 on C5 equatorial; C7 on C6 equatorial; O11 on C10 equatorial; C13 on C10 axial; C16 on C17 equatorial; C20 on C19 axial; C6 on C10 equatorial; O11 on C10 axial; N18 on C17 axial, 5.46